## Calculated geometry (isolated molecules, Å, at the energy minimum)

42
C14H18ClF4NO4
H -0.54 -0.67 2.28
O 1.27 1.85 -3.77
Cl -2.53 -2.40 -0.27
H -4.95 -0.94 0.61
H 3.68 1.29 -0.24
H -0.44 1.89 -0.60
O 1.06 0.79 1.04
H 0.18 -2.14 -0.30
H -0.85 -2.38 2.06
O 3.08 0.53 -3.75
F 1.05 1.65 3.02
C 1.72 0.84 2.21
H 1.85 2.16 -1.36
C -0.48 1.06 -1.31
C -0.74 -1.43 1.52
C 2.22 1.11 -3.15
C -4.30 -0.22 1.10
H -3.53 -1.90 2.31
C 2.71 -0.65 -0.12
N -3.57 0.60 0.12
C 0.47 -1.59 0.60
C -2.07 -1.10 0.90
C 2.04 1.13 -1.65
H -4.91 0.40 1.75
C 1.23 -0.34 0.13
F 0.72 -0.79 -2.12
H -2.85 -0.32 2.72
H 1.19 -2.21 1.12
H 2.73 -1.55 -0.73
O -1.62 0.26 -1.10
F 1.84 -0.35 2.81
C -3.21 -0.95 1.90
H 3.25 -0.86 0.80
F 2.95 1.33 2.08
H -1.62 0.97 0.81
H 1.44 1.76 -4.72
C -2.15 0.25 0.18
H -3.88 0.40 -0.82
H -0.55 1.46 -2.32
C 0.82 0.28 -1.23
H 4.02 0.24 -1.61
C 3.26 0.54 -0.91

Structure: O=C(O)[C@@H]1CC[C@]2(OC(F)(F)F)CC[C@@]3(Cl)CCN[C@@H]3OC[C@@]12F

22
C9H10ClNS
H 1.98 0.35 -0.82
H 3.56 -1.14 0.30
H 1.09 2.46 0.03
C -0.27 1.36 -1.58
H 0.51 0.88 -2.16
C 2.51 -1.21 0.52
C 2.05 -2.14 1.44
H -1.26 -1.44 1.33
Cl 3.17 -3.18 2.23
C 1.60 -0.37 -0.11
H 0.35 -2.97 2.46
C -0.76 0.46 -0.47
H -3.86 1.26 -0.06
C 0.69 -2.24 1.74
N -1.96 0.43 -0.04
C 0.23 -0.44 0.17
H -3.16 1.06 -1.66
H -2.59 2.37 -0.62
H -1.08 1.61 -2.25
C -0.20 -1.39 1.11
S 0.32 2.96 -0.94
C -2.94 1.33 -0.63

Structure: C/N=C(\CS)c1ccc(Cl)cc1

20
C5H12N2O
H 0.33 -2.96 0.78
H -0.44 -1.31 -1.14
C 0.75 1.14 -0.98
C 0.71 -0.37 1.05
C 0.61 1.05 0.52
H -1.02 2.14 -1.57
H -1.34 -0.71 1.56
O 1.40 0.34 -1.62
C -0.60 -1.14 0.89
C 0.06 2.30 -1.64
N -0.37 -2.51 1.36
H -1.97 -1.48 -0.58
H 1.42 1.66 0.93
H 0.98 -0.38 2.10
H 0.35 2.38 -2.69
H 0.28 3.23 -1.12
N -1.11 -0.97 -0.46
H -0.32 1.52 0.83
H 1.50 -0.89 0.51
H -1.22 -3.05 1.28

Structure: CC(=O)CCC(N)N

25
C7H13ClO4
C -0.02 -0.30 -0.84
C 1.15 -0.33 0.13
C -0.35 0.23 -3.14
H -0.31 2.30 -1.07
H 1.02 -0.65 4.13
H -0.49 -0.77 -3.56
O 0.53 0.20 -2.02
H 1.68 0.62 0.08
C 0.54 0.23 3.72
H 0.13 0.87 -3.88
C -0.69 -1.66 -1.01
H -1.73 2.37 -0.00
H -1.57 -1.56 -1.64
O 0.21 -1.64 1.92
H 1.83 -1.12 -0.18
O -1.09 0.50 -0.38
Cl 0.40 -2.84 -1.77
H -1.32 0.66 -2.87
C 0.71 -0.61 1.55
O 0.95 0.43 2.36
H -0.97 -2.05 -0.04
H 0.84 1.12 4.25
H -0.13 2.02 0.68
H -0.54 0.10 3.76
C -0.78 1.87 -0.18

Structure: COC(=O)CC(CCl)(OC)OC

21
C7H12O2
C -2.66 0.85 -0.20
C -0.22 0.71 0.26
H 2.95 -0.74 -1.18
C 3.48 -0.10 0.47
H 4.32 0.01 1.14
C 2.24 0.33 0.80
C -1.39 0.07 -0.48
H -2.39 -1.85 -0.60
H -1.17 0.11 -1.55
H -2.57 1.89 -0.52
C 1.14 0.16 -0.13
O 1.30 -0.39 -1.23
H -0.18 1.78 0.05
H -0.34 0.61 1.34
C -1.55 -1.39 -0.08
H -0.66 -1.97 -0.30
H 2.07 0.81 1.75
H -3.51 0.41 -0.72
H -2.89 0.85 0.87
O 3.79 -0.70 -0.67
H -1.75 -1.47 0.99

Structure: CC(C)CC(=O)/C=C\O

53
C17H31N3OSi
H -1.00 0.99 5.37
C 1.65 -2.50 -3.41
H 0.36 4.44 0.31
C -1.36 0.55 3.28
H 0.73 2.89 -0.45
H -0.33 -0.36 0.92
H -0.06 4.16 -1.38
H -0.92 3.46 4.89
C 1.79 -0.99 -3.24
C 2.62 -3.38 -2.61
H 1.30 -3.60 0.37
H 1.48 -0.53 -4.18
C -2.91 4.45 0.21
H -2.26 -2.48 2.99
H 2.30 -4.42 -2.71
H 0.80 0.71 -2.42
H 2.66 -0.21 -0.80
H 1.91 -1.40 1.07
C -1.48 2.36 1.89
H -3.90 4.09 0.50
H -2.59 5.19 0.95
H 0.24 -2.39 2.43
H -0.85 -3.18 1.28
C 1.23 -1.47 0.21
N -1.27 3.25 2.86
C 1.57 -0.30 -0.72
H 0.59 -3.01 -1.11
C -1.76 -1.67 2.46
C 1.41 -2.85 -0.42
H 0.62 -2.78 -3.17
C -1.09 2.74 4.10
H 3.35 -2.12 -1.04
O -1.39 -0.76 3.52
N -1.53 1.02 2.06
C 0.96 -0.32 -2.13
H 1.78 -2.75 -4.46
H 1.24 0.60 -0.21
C -0.57 -2.21 1.70
H -3.00 4.95 -0.76
H -3.25 1.33 -0.68
C -2.26 1.68 -0.98
H -2.47 -1.18 1.79
N -0.16 -1.31 0.63
Si -1.68 3.05 0.13
C -0.01 3.69 -0.40
H 2.85 -0.72 -3.12
H -2.33 2.02 -2.01
H 3.61 -3.31 -3.08
H -0.03 -0.78 -2.09
H -1.58 0.82 -0.94
C 2.76 -3.03 -1.13
C -1.13 1.39 4.37
H 3.35 -3.81 -0.65

Structure: C[Si](C)(C)c1nccc(OCCNC2CCCCCCC2)n1